# Acidities (calculated, isolated molecules, 298.15 K, ±2 kJ/mol)

## O=C(O)CNS(=O)(=O)C[N+](=O)[O-]

ion formed: atom, deprotonation enthalpy (kJ/mol)
O=C(O)C[N-]S(=O)(=O)C[N+](=O)[O-]: N, 1336
O=C([O-])CNS(=O)(=O)C[N+](=O)[O-]: O, 1341
O=C(O)CNS(=O)(=O)[CH-][N+](=O)[O-]: C, 1344
O=C(O)[CH-]NS(=O)(=O)C[N+](=O)[O-]: C, 1425

## O=C(O)CS(=O)(=O)NCBr

O=C([O-])CS(=O)(=O)NCBr: O, 1337
O=C(O)[CH-]S(=O)(=O)NCBr: C, 1398

## O=C(O)CS(=O)(=O)NCC1CC1

O=C([O-])CS(=O)(=O)NCC1CC1: O, 1352
O=C(O)[CH-]S(=O)(=O)NCC1CC1: C, 1408
O=C(O)CS(=O)(=O)[N-]CC1CC1: N, 1430